Electron affinities of radicals, calculated (isolated molecules, 298.15 K, ±0.6 kcal/mol)

| radical | anion | electron affinity (kcal/mol) |
| --- | --- | --- |
| [O]C(=O)c1cccc(CC[N+](=O)[O-])c1 | O=C([O-])c1cccc(CC[N+](=O)[O-])c1 | 88.9 |